Reaction thermochemistry (computed, isolated molecules, 298.15 K, machine-learned potential, ±0.6 kcal/mol):

reaction	type	ΔH (kcal/mol)	ΔG (kcal/mol)
CC(C)(C)c1cocc1Cl + nitric acid, O[N+](=O)[O-] ⇌ CC(C)(C)c1coc([N+](=O)[O-])c1Cl + water, O	nitration of the aromatic ring with nitric acid	-22.8	-21.5
CC(C)(C)c1cocc1Cl + chlorine, ClCl ⇌ CC(C)(C)c1coc(Cl)c1Cl + hydrogen chloride, Cl	chlorination of the aromatic ring	-26.4	-26.0
CC(C)(C)c1cocc1Cl + methane, C ⇌ isobutane, CC(C)C + Cc1cocc1Cl	exchange of groups with methane	3.7	1.2
CC(C)(C)c1cocc1Cl + chlorine, ClCl ⇌ CC(C)(C)c1c(Cl)coc1Cl + hydrogen chloride, Cl	chlorination of the aromatic ring	-22.7	-22.1
OB(O)CCC(S)Br + chlorine, ClCl ⇌ OB(O)CCC(S)(Cl)Br + hydrogen chloride, Cl	chlorination of a saturated carbon	-25.4	-25.0
OB(O)CCC(S)Br ⇌ OB(O)CC=CS + hydrogen bromide, Br	loss of hydrogen bromide	12.3	0.9
OB(O)CCC(S)Br + methane, C ⇌ CB(O)O + CCC(S)Br	exchange of groups with methane	1.0	-2.2
OB(O)CCC(S)Br + methane, C ⇌ CC(S)Br + CCB(O)O	exchange of groups with methane	3.7	0.8
ClCc1cccc(Cl)c1 + chlorine, ClCl ⇌ ClCc1cccc(Cl)c1Cl + hydrogen chloride, Cl	chlorination of the aromatic ring	-26.9	-26.1
ClCc1cccc(Cl)c1 + water, O ⇌ OCc1cccc(Cl)c1 + hydrogen chloride, Cl	exchange of chlorine for hydroxyl	5.6	6.0
ClCc1cccc(Cl)c1 + nitric acid, O[N+](=O)[O-] ⇌ O=[N+]([O-])c1ccc(CCl)cc1Cl + water, O	nitration of the aromatic ring with nitric acid	-22.7	-21.4
ClCc1cccc(Cl)c1 + chlorine, ClCl ⇌ Clc1cccc(C(Cl)Cl)c1 + hydrogen chloride, Cl	chlorination of a saturated carbon	-25.7	-24.9